## Calculated enthalpies of homolysis of COCC(=O)OO (isolated molecules, 298.15 K, some bonds left out, from a machine-learned potential, ±1.8 kJ/mol)

| bond | radicals formed | enthalpy of homolysis (kJ/mol) |
| --- | --- | --- |
| C-H | [CH2]OCC(=O)OO + hydrogen atom ([H]) | 409.0 |
| O-H | COCC(=O)O[O] + hydrogen atom ([H]) | 402.4 |
| C-H | CO[CH]C(=O)OO + hydrogen atom ([H]) | 364.2 |
| C-O | methyl radical ([CH3]) + [O]CC(=O)OO | 357.9 |
| C-O | COC[C]=O + [O]O | 336.3 |
| C-O | methoxy radical (C[O]) + [CH2]C(=O)OO | 327.5 |
| O-O | COCC([O])=O + hydroxyl radical ([OH]) | 191.7 |